**Reaction enthalpies from bond strengths, calculated (isolated molecules, 298.15 K, bond dissociation enthalpies in kJ/mol, ±1.9 kJ/mol)**

NCC(=O)OCCl + hydrogen, [H][H] → NCC=O + OCCl; broken C-O in NCC(=O)OCCl 394.5, H-H in hydrogen, [H][H] 435.4; formed C-H in NCC=O 371.8, O-H in OCCl 440.0; ΔH 829.9 - 811.8 = 18.1 kJ/mol

NCC(=O)OCF + chloromethane, CCl → methylamine, CN + O=C(CCl)OCF; broken N-C in NCC(=O)OCF 344.7, C-Cl in chloromethane, CCl 349.7; formed N-C in methylamine, CN 352.4, C-Cl in O=C(CCl)OCF 316.8; ΔH 694.4 - 669.2 = 25.2 kJ/mol